Reaction energies, calculated (isolated molecules, 298.15 K, ±2 kJ/mol)

| reaction | type | ΔH (kJ/mol) | Gibbs energy of reaction (kJ/mol) |
| --- | --- | --- | --- |
| CC(C)(N)CO + C = CC(C)N + CCO | exchange of groups with methane | 35 | 23 |
| NCC1CC1B(O)O + [H][H] = CC(CN)CB(O)O | opening of the three-membered ring with hydrogen | -154 | -115 |
| COC(C=O)CC(F)F + OO = COC(CC(F)F)C(=O)O + O | oxidation of the C(=O)-H group with hydrogen peroxide | -366 | -357 |
| Cc1ccncc1C#N + O = Cc1ccncc1C(N)=O | addition of water to the C≡N bond | -68 | -19 |
| CC(C=O)N=[N+]=[N-] + NO = CC(C=NO)N=[N+]=[N-] + O | oxime formation | -59 | -52 |
| COc1cnc(F)nc1 + ClCl = Fc1ncc(OCCl)cn1 + Cl | chlorination of a saturated carbon | -122 | -119 |